# Conformers of NC(=O)NC(=S)NOc1ccccc1, calculated (gas phase, atoms numbered as in the SMILES, hydrogens last, from a machine-learned potential, ±0.4 kJ/mol)

| conformer | shape | energy above the lowest (kJ/mol) |
| --- | --- | --- |
| 1 | H15-N1-C2-O3 175°; N1-C2-N4-C5 4°; C2-N4-C5-S6 2°; N4-C5-N7-O8 -21°; C5-N7-O8-C9 117° | 0.00 |
| 2 | H15-N1-C2-O3 12°; N1-C2-N4-C5 -175°; C2-N4-C5-S6 170°; N4-C5-N7-O8 166°; C5-N7-O8-C9 97°; hydrogen bond N7-H···O3 1.86 Å | 12.56 |
| 3 | H15-N1-C2-O3 160°; N1-C2-N4-C5 176°; C2-N4-C5-S6 -171°; N4-C5-N7-O8 -166°; C5-N7-O8-C9 -98°; hydrogen bond N7-H···O3 1.86 Å | 12.70 |
| 4 | H15-N1-C2-O3 -5°; N1-C2-N4-C5 -6°; C2-N4-C5-S6 1°; N4-C5-N7-O8 -164°; C5-N7-O8-C9 -104° | 24.69 |